Calculated interaction energies (isolated molecules, molecules kept rigid in the shapes that they have in contact, zero with the same shapes far apart, machine-learned potential, ±0.1 kcal/mol)

O=C(Cl)CCO and toluene, Cc1ccccc1, Cl···C:

| distance (Å) | energy (kcal/mol) |
| --- | --- |
| 3.16 | -2.5 |
| 3.36 | -5.0 |
| 3.56 | -5.5 |
| 3.76 | -5.2 |
| 3.96 | -4.6 |
| 4.26 | -3.6 |
| 4.56 | -2.7 |
| 5.06 | -1.6 |
| 5.56 | -1.0 |
| 6.56 | -0.4 |
| 7.56 | -0.2 |
| 9.56 | -0.1 |

CN=C(C)C and acetaldehyde, CC=O, N···C:

| distance (Å) | energy (kcal/mol) |
| --- | --- |
| 2.71 | -2.9 |
| 2.91 | -5.1 |
| 3.11 | -5.6 |
| 3.31 | -5.4 |
| 3.51 | -4.7 |
| 3.81 | -3.7 |
| 4.11 | -2.9 |
| 4.61 | -1.8 |
| 5.11 | -1.2 |
| 6.11 | -0.6 |
| 7.11 | -0.3 |
| 9.11 | -0.1 |

CC#CCSC and chlorobenzene, Clc1ccccc1, S···C:

| distance (Å) | energy (kcal/mol) |
| --- | --- |
| 3.52 | -3.5 |
| 3.72 | -4.5 |
| 3.92 | -4.7 |
| 4.12 | -4.5 |
| 4.32 | -4.2 |
| 4.62 | -3.6 |
| 4.92 | -2.9 |
| 5.42 | -2.1 |
| 5.92 | -1.5 |
| 6.92 | -0.7 |
| 7.92 | -0.3 |
| 9.92 | -0.1 |

CP(C)/C=C/Cl and acetone, CC(C)=O, P···C:

| distance (Å) | energy (kcal/mol) |
| --- | --- |
| 2.99 | -3.0 |
| 3.19 | -4.9 |
| 3.39 | -5.3 |
| 3.59 | -5.1 |
| 3.79 | -4.5 |
| 4.09 | -3.5 |
| 4.39 | -2.7 |
| 4.89 | -1.7 |
| 5.39 | -1.1 |
| 6.39 | -0.5 |
| 7.39 | -0.3 |
| 9.39 | -0.1 |

hydronium, [OH3+] and hydrogen chloride, Cl, H···Cl:

| distance (Å) | energy (kcal/mol) |
| --- | --- |
| 1.51 | -5.1 |
| 1.71 | -14.3 |
| 1.91 | -16.3 |
| 2.11 | -15.2 |
| 2.31 | -13.2 |
| 2.61 | -10.0 |
| 2.91 | -7.4 |
| 3.41 | -4.6 |
| 3.91 | -3.0 |
| 4.91 | -1.5 |
| 5.91 | -0.9 |
| 7.91 | -0.4 |

O=C(CCl)NO and benzonitrile, N#Cc1ccccc1, C···N:

| distance (Å) | energy (kcal/mol) |
| --- | --- |
| 2.63 | -4.3 |
| 2.83 | -6.6 |
| 3.03 | -7.1 |
| 3.23 | -6.8 |
| 3.43 | -6.1 |
| 3.73 | -4.9 |
| 4.03 | -3.9 |
| 4.53 | -2.5 |
| 5.03 | -1.7 |
| 6.03 | -0.8 |
| 7.03 | -0.5 |
| 9.03 | -0.2 |